Calculated reaction enthalpies from bond strengths (isolated molecules, 298.15 K, bond dissociation enthalpies in kJ/mol, machine-learned potential, ±2 kJ/mol)

COc1ccc(C(C)C=O)cc1 + ClCl (chlorine) -> COc1ccc(C(C)Cl)cc1 + O=CCl
Broken: C-C in COc1ccc(C(C)C=O)cc1 296, Cl-Cl in ClCl (chlorine) 242
Formed: C-Cl in COc1ccc(C(C)Cl)cc1 303, C-Cl in O=CCl 347
ΔH = 538 - 650 = -112 kJ/mol

C#CC(O)C(=O)OCC(C)(C)C + N (ammonia) -> CN (methylamine) + C#CC(O)C(=O)OCC(C)C
Broken: C-C in C#CC(O)C(=O)OCC(C)(C)C 366, N-H in N (ammonia) 449
Formed: C-N in CN (methylamine) 352, C-H in C#CC(O)C(=O)OCC(C)C 406
ΔH = 815 - 758 = 57 kJ/mol

CSN1CCC(N)CC1 + S (hydrogen sulfide) -> CS (methanethiol) + NC1CCN(S)CC1
Broken: C-S in CSN1CCC(N)CC1 233, S-H in S (hydrogen sulfide) 380
Formed: C-S in CS (methanethiol) 311, S-H in NC1CCN(S)CC1 295
ΔH = 613 - 606 = 7 kJ/mol